Electron affinities of radicals, calculated (gas phase, 298.15 K, ±0.5 kcal/mol)

{"radical": "C=C(COC)COC=C[NH]", "anion": "C=C(COC)COC=C[NH-]", "electron_affinity_kcal_per_mol": 25.8}